Computed reaction energies (isolated molecules, 298.15 K, machine-learned potential, ±0.9 kcal/mol)

reaction	heat of reaction (kcal/mol)
O=C(O)c1cccc(C(=O)NCBr)c1 + C (methane) -> Cc1cccc(C(=O)NCBr)c1 + O=CO (formic acid)	9.8
O=C(O)c1cccc(C(=O)NCC(F)(F)F)c1 + CN (methylamine) -> CNC(=O)c1cccc(C(=O)NCC(F)(F)F)c1 + O (water)	-6.1